Proton affinities of CCCOC(=S)CC#N (calculated, isolated molecules, 298.15 K, from a machine-learned potential, ±2 kJ/mol):

| ion formed | atom | proton affinity (kJ/mol) |
| --- | --- | --- |
| CCCOC(=[SH+])CC#N | S | 825 |
| CCCOC(=S)CC#[NH+] | N | 789 |
| CCC[OH+]C(=S)CC#N | O | 729 |